Deprotonation enthalpies, calculated (isolated molecules, 298.15 K, ±1.9 kJ/mol)

**C=CC=NB(O)O**

| ion formed | atom | deprotonation enthalpy (kJ/mol) |
| --- | --- | --- |
| C=CC=NB([O-])O | O | 1489.6 |

**CC(=O)C=CF**

| ion formed | atom | deprotonation enthalpy (kJ/mol) |
| --- | --- | --- |
| [CH2-]C(=O)C=CF | C | 1506.0 |

**C#Cc1coc(C=C)n1**

| ion formed | atom | deprotonation enthalpy (kJ/mol) |
| --- | --- | --- |
| [C-]#Cc1coc(C=C)n1 | C | 1545.0 |

**O=CCOC(=O)C(O)O**

| ion formed | atom | deprotonation enthalpy (kJ/mol) |
| --- | --- | --- |
| O=C[CH-]OC(=O)C(O)O | C | 1417.2 |
| O=CCOC(=O)C([O-])O | O | 1459.4 |
| O=CCOC(=O)[C-](O)O | C | 1529.1 |